One bond to hydrogen stretched or pressed: calculated positions (Å) and forces (meV/Å, ±9); atoms in the order of the SMILES, hydrogens last

| molecule | bond | relaxed length (Å) | length (Å) | force on H, away from its neighbour (meV/Å) | energy above the relaxed shape (meV) |
| --- | --- | --- | --- | --- | --- |
| C[S@](=O)c1ccc(C2CC2)cc1 | C6–H17 | 1.081 | 1.189 | -2759 | 164 |
| CS(=O)(=O)/C=C/C=C\[N+](=O)[O-] | C1–H13 | 1.086 | 1.303 | -4092 | 544 |
| CP(C)CC(=O)SC[S@](C)=O | C3–H15 | 1.089 | 1.415 | -4513 | 996 |
| C#CC1=C[C@H](C(C)(C)C)C1 | C7–H16 | 1.092 | 0.961 | 6285 | 360 |
| CC#C/C=C/[C@H](S)C=O | C1–H10 | 1.088 | 1.002 | 3685 | 146 |
| C[S@](=O)/C=C\[C@@H](O)Br | C1–H10 | 1.088 | 0.957 | 6454 | 369 |
| CCCC(=O)C[N+](=O)[O-] | C3–H15 | 1.094 | 1.313 | -3825 | 513 |
| C=CO[C@H](/C=C/c1ccc(Cl)cc1)C(=O)OC | C8–H24 | 1.081 | 0.995 | 3920 | 156 |

## C[S@](=O)c1ccc(C2CC2)cc1

| atom | x (Å) | y (Å) | z (Å) | Fx (meV/Å) | Fy (meV/Å) | Fz (meV/Å) |
| --- | --- | --- | --- | --- | --- | --- |
| C1 | -3.594 | 1.104 | 1.368 | -7 | -14 | -1 |
| S2 | -2.961 | 1.951 | -0.088 | -2 | 6 | 3 |
| O3 | -3.839 | 1.550 | -1.212 | 6 | -5 | -5 |
| C4 | -1.456 | 0.996 | -0.226 | -15 | -12 | -29 |
| C5 | -0.378 | 1.249 | 0.616 | 140 | 39 | 117 |
| C6 | 0.785 | 0.506 | 0.481 | 1887 | 495 | 1534 |
| C7 | 0.892 | -0.484 | -0.503 | 169 | -1 | 102 |
| C8 | 2.127 | -1.286 | -0.674 | -11 | 39 | 9 |
| C9 | 3.482 | -0.661 | -0.450 | -20 | -10 | 23 |
| C10 | 2.960 | -1.672 | 0.523 | 30 | -34 | 6 |
| C11 | -0.196 | -0.704 | -1.346 | -56 | 23 | -18 |
| C12 | -1.370 | 0.032 | -1.217 | -5 | -20 | -6 |
| H13 | -2.907 | 1.251 | 2.199 | 7 | -5 | 4 |
| H14 | -4.562 | 1.546 | 1.592 | -4 | 6 | 3 |
| H15 | -3.699 | 0.048 | 1.127 | 3 | 12 | -1 |
| H16 | -0.441 | 2.025 | 1.370 | -10 | -5 | -12 |
| H17 | 1.700 | 0.727 | 1.208 | -2127 | -508 | -1683 |
| H18 | 2.073 | -2.018 | -1.467 | -6 | -16 | -12 |
| H19 | 3.495 | 0.375 | -0.146 | -2 | 0 | -5 |
| H20 | 4.282 | -0.954 | -1.110 | 18 | -10 | -17 |
| H21 | 2.620 | -1.322 | 1.486 | -1 | 1 | -10 |
| H22 | 3.406 | -2.655 | 0.526 | -9 | 17 | -8 |
| H23 | -0.124 | -1.459 | -2.118 | 12 | 0 | 7 |
| H24 | -2.216 | -0.121 | -1.873 | 2 | 0 | -1 |

## CS(=O)(=O)/C=C/C=C\[N+](=O)[O-]

| atom | x (Å) | y (Å) | z (Å) | Fx (meV/Å) | Fy (meV/Å) | Fz (meV/Å) |
| --- | --- | --- | --- | --- | --- | --- |
| C1 | 1.843 | -0.128 | -2.611 | 1592 | -1981 | 2533 |
| S2 | 0.853 | 1.106 | -1.828 | 58 | -100 | 177 |
| O3 | 0.168 | 1.838 | -2.851 | 39 | -39 | -34 |
| O4 | 1.662 | 1.779 | -0.860 | -12 | 45 | 1 |
| C5 | -0.362 | 0.163 | -0.976 | -22 | -2 | -19 |
| C6 | -0.374 | 0.121 | 0.362 | 9 | 19 | -15 |
| C7 | -1.429 | -0.592 | 1.061 | -15 | -1 | -20 |
| C8 | -1.605 | -0.775 | 2.374 | -4 | -4 | 44 |
| N9 | -0.722 | -0.280 | 3.417 | -35 | -15 | -29 |
| O10 | 0.394 | 0.124 | 3.122 | 19 | 12 | 0 |
| O11 | -1.184 | -0.315 | 4.550 | 4 | -5 | 19 |
| H12 | 1.215 | -0.728 | -3.264 | 52 | -124 | 96 |
| H13 | 2.421 | -0.854 | -1.696 | -1817 | 2274 | -2876 |
| H14 | 2.584 | 0.414 | -3.196 | 95 | -85 | 112 |
| H15 | -1.107 | -0.312 | -1.603 | 15 | 3 | 12 |
| H16 | 0.396 | 0.631 | 0.919 | 5 | -7 | 5 |
| H17 | -2.203 | -1.026 | 0.439 | 1 | -2 | 0 |
| H18 | -2.453 | -1.289 | 2.794 | 15 | 11 | -7 |

## CP(C)CC(=O)SC[S@](C)=O

| atom | x (Å) | y (Å) | z (Å) | Fx (meV/Å) | Fy (meV/Å) | Fz (meV/Å) |
| --- | --- | --- | --- | --- | --- | --- |
| C1 | -0.161 | 2.762 | -1.012 | 99 | -11 | -78 |
| P2 | 0.796 | 2.821 | 0.553 | 118 | -21 | 262 |
| C3 | 2.409 | 2.200 | -0.056 | 2221 | -438 | 2910 |
| C4 | 0.161 | 1.302 | 1.438 | -20 | -2 | -5 |
| C5 | -0.020 | 0.103 | 0.560 | 7 | 11 | 22 |
| O6 | 0.880 | -0.565 | 0.114 | 1 | 9 | -15 |
| S7 | -1.743 | -0.216 | 0.196 | -8 | 6 | 1 |
| C8 | -1.574 | -1.599 | -0.930 | 20 | 10 | -9 |
| S9 | -2.005 | -3.193 | -0.168 | 16 | -24 | -2 |
| C10 | -0.539 | -3.353 | 0.856 | -14 | 39 | 18 |
| O11 | -1.873 | -4.189 | -1.255 | -3 | 10 | 5 |
| H12 | -1.222 | 2.895 | -0.811 | -9 | -5 | 29 |
| H13 | 0.171 | 3.596 | -1.631 | -9 | -14 | 0 |
| H14 | -0.015 | 1.834 | -1.567 | -19 | -9 | -14 |
| H15 | 3.286 | 2.006 | 1.038 | -2781 | 610 | -3502 |
| H16 | 2.842 | 2.964 | -0.702 | 197 | -21 | 205 |
| H17 | 2.317 | 1.266 | -0.608 | 190 | -116 | 210 |
| H18 | -0.776 | 1.569 | 1.927 | 2 | -3 | -14 |
| H19 | 0.901 | 1.065 | 2.202 | 10 | 16 | -7 |
| H20 | -2.279 | -1.479 | -1.749 | -9 | -1 | -6 |
| H21 | -0.551 | -1.643 | -1.304 | -11 | -5 | 8 |
| H22 | -0.625 | -4.317 | 1.350 | -3 | -18 | 6 |
| H23 | 0.341 | -3.322 | 0.218 | 3 | -3 | -9 |
| H24 | -0.518 | -2.555 | 1.595 | 3 | -19 | -16 |

## C#CC1=C[C@H](C(C)(C)C)C1

| atom | x (Å) | y (Å) | z (Å) | Fx (meV/Å) | Fy (meV/Å) | Fz (meV/Å) |
| --- | --- | --- | --- | --- | --- | --- |
| C1 | -0.158 | 3.463 | 3.135 | 3 | 62 | 58 |
| C2 | -0.311 | 2.612 | 2.292 | -4 | -50 | -45 |
| C3 | -0.463 | 1.646 | 1.268 | 3 | -13 | -19 |
| C4 | -1.043 | 0.433 | 1.195 | -18 | 10 | 34 |
| C5 | -0.721 | 0.244 | -0.274 | 16 | 1 | -23 |
| C6 | 0.122 | -0.964 | -0.693 | 157 | -4 | 75 |
| C7 | 0.538 | -0.785 | -2.151 | 4793 | -551 | 3460 |
| C8 | -0.741 | -2.217 | -0.560 | -26 | 2 | -15 |
| C9 | 1.365 | -1.121 | 0.180 | -55 | 28 | 33 |
| C10 | -0.032 | 1.649 | -0.187 | -12 | 5 | 4 |
| H11 | -0.034 | 4.206 | 3.884 | 2 | -20 | -14 |
| H12 | -1.567 | -0.172 | 1.921 | 9 | 5 | -11 |
| H13 | -1.613 | 0.275 | -0.908 | -3 | 7 | 6 |
| H14 | 1.159 | 0.103 | -2.278 | 81 | -35 | 68 |
| H15 | 1.108 | -1.648 | -2.497 | 95 | -4 | 70 |
| H16 | -0.232 | -0.693 | -2.718 | -5059 | 600 | -3681 |
| H17 | -1.061 | -2.364 | 0.472 | 0 | -2 | 2 |
| H18 | -1.634 | -2.142 | -1.184 | -2 | -10 | 0 |
| H19 | -0.185 | -3.103 | -0.869 | 7 | -3 | 0 |
| H20 | 1.096 | -1.268 | 1.226 | 9 | -8 | 5 |
| H21 | 1.939 | -1.988 | -0.147 | 11 | -16 | -6 |
| H22 | 2.017 | -0.250 | 0.119 | -6 | -7 | -4 |
| H23 | -0.488 | 2.424 | -0.802 | 1 | 0 | -2 |
| H24 | 1.045 | 1.647 | -0.347 | -1 | 1 | 1 |

## CC#C/C=C/[C@H](S)C=O

| atom | x (Å) | y (Å) | z (Å) | Fx (meV/Å) | Fy (meV/Å) | Fz (meV/Å) |
| --- | --- | --- | --- | --- | --- | --- |
| C1 | 3.909 | -1.547 | -0.149 | -668 | 334 | -3387 |
| C2 | 2.603 | -0.928 | -0.343 | -49 | 18 | -61 |
| C3 | 1.517 | -0.420 | -0.497 | 20 | -11 | 5 |
| C4 | 0.247 | 0.182 | -0.718 | 4 | 9 | -25 |
| C5 | -0.674 | 0.346 | 0.241 | -24 | 5 | 24 |
| C6 | -2.006 | 0.964 | -0.022 | 3 | -5 | 15 |
| S7 | -2.129 | 2.489 | 0.984 | 1 | -1 | -1 |
| C8 | -3.130 | 0.065 | 0.438 | 2 | 5 | 4 |
| O9 | -4.108 | -0.168 | -0.226 | -8 | -3 | -8 |
| H10 | 4.114 | -1.643 | 0.827 | 745 | -351 | 3592 |
| H11 | 4.691 | -0.943 | -0.605 | -22 | -3 | -70 |
| H12 | 3.935 | -2.536 | -0.603 | -12 | 4 | -75 |
| H13 | 0.032 | 0.520 | -1.725 | 1 | -5 | 5 |
| H14 | -0.468 | 0.021 | 1.255 | 3 | 3 | -12 |
| H15 | -2.139 | 1.199 | -1.075 | -4 | 2 | -4 |
| H16 | -3.406 | 2.755 | 0.679 | 5 | -4 | 0 |
| H17 | -3.006 | -0.348 | 1.455 | 3 | 1 | -1 |

## C[S@](=O)/C=C\[C@@H](O)Br

| atom | x (Å) | y (Å) | z (Å) | Fx (meV/Å) | Fy (meV/Å) | Fz (meV/Å) |
| --- | --- | --- | --- | --- | --- | --- |
| C1 | -0.390 | -1.947 | -1.020 | 4721 | 3892 | 924 |
| S2 | -0.449 | -1.491 | 0.718 | 79 | 37 | 11 |
| O3 | -1.683 | -0.668 | 0.894 | -15 | 5 | -7 |
| C4 | 0.988 | -0.446 | 0.723 | 8 | 28 | 24 |
| C5 | 1.082 | 0.868 | 0.493 | -32 | -17 | -10 |
| C6 | 0.056 | 1.848 | 0.027 | 10 | 3 | 17 |
| O7 | -1.064 | 1.386 | -0.574 | -10 | -20 | 9 |
| Br8 | -0.347 | 2.951 | 1.668 | -4 | 4 | -2 |
| H9 | 0.558 | -2.443 | -1.222 | 54 | 77 | 21 |
| H10 | -1.119 | -2.548 | -1.171 | -4919 | -4055 | -1006 |
| H11 | -0.496 | -1.043 | -1.615 | 84 | 41 | 34 |
| H12 | 1.866 | -0.986 | 1.056 | -3 | -4 | -3 |
| H13 | 2.052 | 1.320 | 0.665 | 18 | -2 | 3 |
| H14 | 0.521 | 2.587 | -0.619 | 3 | 0 | -5 |
| H15 | -1.477 | 0.691 | -0.006 | 7 | 13 | -9 |

## CCCC(=O)C[N+](=O)[O-]

| atom | x (Å) | y (Å) | z (Å) | Fx (meV/Å) | Fy (meV/Å) | Fz (meV/Å) |
| --- | --- | --- | --- | --- | --- | --- |
| C1 | -2.570 | -0.198 | -0.922 | -48 | -4 | 16 |
| C2 | -1.679 | 0.128 | 0.268 | 64 | 169 | -221 |
| C3 | -0.210 | -0.005 | -0.089 | 702 | 1933 | -2391 |
| C4 | 0.710 | 0.328 | 1.051 | 87 | 135 | -263 |
| O5 | 0.336 | 0.677 | 2.143 | -62 | -3 | 51 |
| C6 | 2.225 | 0.254 | 0.834 | -3 | -14 | -13 |
| N7 | 2.587 | -0.335 | -0.479 | -8 | 17 | -25 |
| O8 | 2.663 | -1.553 | -0.540 | 1 | 4 | -4 |
| O9 | 2.740 | 0.433 | -1.418 | 28 | -23 | 24 |
| H10 | -3.623 | -0.083 | -0.667 | 23 | -11 | 3 |
| H11 | -2.417 | -1.224 | -1.256 | 4 | 7 | -6 |
| H12 | -2.357 | 0.462 | -1.764 | 9 | -5 | 23 |
| H13 | -1.905 | -0.534 | 1.104 | 37 | -35 | 22 |
| H14 | -1.871 | 1.141 | 0.622 | -2 | -19 | 0 |
| H15 | 0.107 | 0.775 | -1.097 | -870 | -2278 | 2948 |
| H16 | 0.025 | -1.020 | -0.426 | 39 | 127 | -170 |
| H17 | 2.660 | -0.372 | 1.606 | 6 | -8 | 5 |
| H18 | 2.632 | 1.259 | 0.862 | -4 | 8 | 4 |

## C=CO[C@H](/C=C/c1ccc(Cl)cc1)C(=O)OC

| atom | x (Å) | y (Å) | z (Å) | Fx (meV/Å) | Fy (meV/Å) | Fz (meV/Å) |
| --- | --- | --- | --- | --- | --- | --- |
| C1 | 1.990 | -3.514 | 1.752 | 4 | 3 | 24 |
| C2 | 1.611 | -2.330 | 2.232 | 15 | -36 | 27 |
| O3 | 1.099 | -1.277 | 1.544 | -12 | 26 | -20 |
| C4 | 0.956 | -1.461 | 0.159 | -7 | 15 | -3 |
| C5 | 0.593 | -0.161 | -0.494 | -1 | -2 | -10 |
| C6 | 0.364 | 0.973 | 0.172 | -4 | -9 | 1 |
| C7 | -0.009 | 2.257 | -0.428 | 16 | 87 | 41 |
| C8 | -0.386 | 2.393 | -1.769 | 143 | 3018 | 2216 |
| C9 | -0.723 | 3.629 | -2.297 | 24 | 44 | 110 |
| C10 | -0.690 | 4.752 | -1.477 | -18 | 18 | -37 |
| Cl11 | -1.116 | 6.295 | -2.133 | 1 | 8 | 1 |
| C12 | -0.330 | 4.650 | -0.142 | 13 | -33 | 15 |
| C13 | 0.006 | 3.402 | 0.371 | -8 | 12 | 1 |
| C14 | -0.126 | -2.479 | -0.205 | 4 | 25 | 47 |
| O15 | -0.095 | -3.117 | -1.226 | 3 | -28 | -44 |
| O16 | -1.108 | -2.517 | 0.689 | -13 | -11 | -14 |
| C17 | -2.164 | -3.431 | 0.366 | 11 | -12 | 18 |
| H18 | 1.928 | -3.795 | 0.712 | -6 | 0 | -13 |
| H19 | 2.384 | -4.239 | 2.446 | -1 | 9 | 0 |
| H20 | 1.681 | -2.086 | 3.282 | 0 | 0 | -20 |
| H21 | 1.885 | -1.843 | -0.274 | 1 | -3 | 1 |
| H22 | 0.519 | -0.215 | -1.574 | -8 | 5 | -8 |
| H23 | 0.472 | 0.963 | 1.249 | -1 | -1 | 7 |
| H24 | -0.427 | 1.594 | -2.360 | -153 | -3157 | -2319 |
| H25 | -1.017 | 3.728 | -3.331 | -5 | -1 | -24 |
| H26 | -0.314 | 5.531 | 0.482 | 0 | -1 | -5 |
| H27 | 0.288 | 3.316 | 1.411 | 0 | 4 | 16 |
| H28 | -1.778 | -4.447 | 0.323 | -3 | 16 | -3 |
| H29 | -2.604 | -3.173 | -0.593 | -2 | 4 | -5 |
| H30 | -2.889 | -3.330 | 1.164 | 6 | 0 | 1 |